# Computed geometry and vibrations (gas phase, Å, at the energy minimum)

## C=CC[C@@H](C=O)CCN, C7H13NO

Harmonic vibrations (cm^-1): 59, 70, 92, 111, 153, 199, 236, 278, 326, 356, 366, 426, 517, 647, 672, 826, 844, 888, 915, 943, 948, 970, 976, 1016, 1024, 1064, 1096, 1128, 1136, 1176, 1247, 1266, 1297, 1320, 1331, 1351, 1379, 1394, 1421, 1430, 1458, 1485, 1494, 1521, 1659, 1694, 1766, 2970, 2997, 3030, 3034, 3041, 3060, 3084, 3090, 3138, 3148, 3238, 3497, 3589
Zero-point energy: 121.4 kcal/mol
Entropy at 298.15 K (vibrations below 60 cm^-1 counted as 60): 422.4 J/(mol K)
Rotational constants (GHz): 3.170, 0.917, 0.797

22
C=CC[C@@H](C=O)CCN
H -1.616 2.570 0.128
C 0.089 3.445 -0.702
H -0.718 -3.580 -0.950
H -1.339 -0.088 0.234
C -0.251 0.019 0.182
H 0.673 -2.752 -1.136
H -0.641 0.005 -2.029
N -0.262 -2.700 -0.751
O 1.320 -0.106 -1.617
H 1.164 3.423 -0.826
H -0.094 1.419 1.799
H 1.234 1.504 0.641
H 0.336 -0.894 2.044
C 0.152 1.396 0.734
C 0.161 -0.048 -1.277
H 0.339 -3.231 1.242
H -1.236 -2.467 1.059
H 1.477 -1.115 0.725
H -0.454 4.235 -1.199
C 0.413 -1.103 0.975
C -0.209 -2.460 0.690
C -0.536 2.527 0.033

## NC[C@@H](CO)CCF, C5H12FNO

Harmonic vibrations (cm^-1): 33, 86, 105, 133, 205, 257, 263, 338, 349, 392, 435, 600, 711, 783, 846, 888, 937, 997, 1025, 1064, 1074, 1093, 1103, 1130, 1167, 1197, 1238, 1283, 1302, 1318, 1332, 1364, 1382, 1402, 1437, 1440, 1494, 1500, 1512, 1523, 1530, 1657, 2966, 2998, 3010, 3036, 3058, 3062, 3080, 3089, 3122, 3501, 3588, 3658
Zero-point energy: 111.6 kcal/mol
Entropy at 298.15 K (vibrations below 60 cm^-1 counted as 60): 401.1 J/(mol K)
Rotational constants (GHz): 3.606, 0.943, 0.787

20
NC[C@@H](CO)CCF
H -1.576 -1.523 0.028
H 1.714 1.220 -0.053
C 1.400 0.213 -0.322
H 1.374 0.162 -1.420
H -0.669 2.293 1.500
H -0.527 -1.404 -1.379
H -0.971 1.140 -1.310
N 0.316 -2.522 0.156
F -1.728 3.256 0.091
H 2.013 -1.548 0.113
C -0.008 -0.063 0.205
O 2.378 -0.656 0.204
H 0.024 -3.383 -0.285
H 0.044 -0.088 1.299
C -0.534 -1.409 -0.287
H 0.224 2.819 0.060
C -0.704 2.373 0.413
H -2.000 0.745 0.056
C -0.985 1.032 -0.223
H 0.215 -2.658 1.154

## O=C(O)[C@@H]1C[C@@H](/C=N/C2CCCC2)CN(CCc2cccnn2)C1, C18H26N4O2

Harmonic vibrations (cm^-1): 14, 15, 21, 47, 51, 57, 62, 71, 96, 102, 119, 141, 166, 192, 206, 260, 271, 301, 336, 347, 363, 373, 383, 387, 414, 433, 446, 491, 498, 532, 582, 609, 640, 650, 659, 703, 729, 764, 785, 796, 800, 808, 814, 822, 852, 894, 902, 912, 914, 930, 940, 950, 957, 960, 970, 975, 990, 1006, 1011, 1021, 1028, 1039, 1052, 1064, 1070, 1079, 1083, 1092, 1112, 1116, 1138, 1162, 1168, 1178, 1192, 1197, 1215, 1218, 1242, 1246, 1250, 1252, 1270, 1280, 1293, 1304, 1308, 1310, 1318, 1320, 1340, 1351, 1355, 1356, 1362, 1368, 1376, 1382, 1404, 1412, 1418, 1427, 1435, 1473, 1482, 1482, 1488, 1490, 1494, 1495, 1497, 1505, 1518, 1520, 1604, 1628, 1724, 1825, 2943, 2960, 2983, 2986, 2989, 3021, 3046, 3053, 3053, 3054, 3066, 3076, 3081, 3083, 3093, 3096, 3097, 3105, 3111, 3112, 3112, 3128, 3193, 3202, 3217, 3238
Zero-point energy: 270.8 kcal/mol
Entropy at 298.15 K (vibrations below 60 cm^-1 counted as 60): 657.6 J/(mol K)
Rotational constants (GHz): 0.436, 0.109, 0.101

50
O=C(O)[C@@H]1C[C@@H](/C=N/C2CCCC2)CN(CCc2cccnn2)C1
N 1.178 1.172 -2.325
H -1.827 1.389 2.913
H -0.267 1.642 0.659
O -2.327 -3.138 -1.018
H -2.036 -3.241 3.591
H -3.069 -0.495 1.497
H -0.024 3.229 -4.156
H 1.437 3.774 -2.346
H 0.928 0.605 1.460
C 0.019 0.597 0.858
C 1.924 3.310 -3.202
C -2.151 -0.823 -0.434
H 1.974 -4.088 4.856
C 0.270 -0.113 -0.474
C 1.397 1.924 -5.166
H 0.542 1.252 -5.176
H -0.975 -1.851 1.341
H 0.639 -1.118 -0.240
H 3.205 1.773 -2.298
C -1.182 0.502 2.957
H 1.170 4.114 -5.086
C -1.730 -0.505 3.961
N -1.026 -0.084 1.623
O -1.236 -2.676 0.859
H -1.316 0.791 -1.586
H -0.866 -0.793 -2.183
C -1.020 -0.213 -1.274
N 1.406 -2.131 4.867
H -0.201 0.818 3.307
H -1.913 0.014 4.902
H -0.235 -4.947 4.025
H -2.578 0.983 0.659
H 2.543 0.222 -4.361
H 2.835 3.871 -3.416
C 2.534 1.310 -4.337
C 2.311 1.857 -2.927
H 3.503 1.665 -4.690
C 1.364 0.604 -1.208
C 1.024 3.244 -4.448
H -3.082 -0.744 -0.993
N 0.452 -1.233 4.638
H 2.343 0.628 -0.711
H -2.682 -0.918 3.626
C -0.748 -1.621 4.201
C -1.062 -2.960 3.964
C -1.927 -2.318 -0.235
H 1.697 2.087 -6.199
C -0.077 -3.893 4.197
C 1.150 -3.419 4.653
C -2.287 -0.055 0.877